Calculated conformers of CO[C@@]1(B(O)O)C[C@@H](NN)CS[C@@]1(C(=O)CF)P(C)C (gas phase, atoms numbered as in the SMILES, hydrogens last, from a machine-learned potential, ±0.1 kcal/mol):

conformer,shape,energy above the lowest (kcal/mol)
1,C1-O2-C3-B4 -42°; O2-C3-B4-O5 -72°; C3-B4-O5-H24 -176°; C3-B4-O6-H25 -178°; C7-C8-N9-N10 -177°; O2 on C3 equatorial; B4 on C3 axial; N9 on C8 equatorial; C14 on C13 equatorial; P18 on C13 axial,0.00
2,C1-O2-C3-B4 -59°; O2-C3-B4-O5 132°; C3-B4-O5-H24 -178°; C3-B4-O6-H25 -8°; C7-C8-N9-N10 -179°; O2 on C3 equatorial; B4 on C3 axial; N9 on C8 equatorial; C14 on C13 equatorial; P18 on C13 axial; hydrogen bond O6-H···O15 1.84 Å,0.04
3,C1-O2-C3-B4 -111°; O2-C3-B4-O5 19°; C3-B4-O5-H24 -19°; C3-B4-O6-H25 -178°; C7-C8-N9-N10 -70°; O2 on C3 equatorial; B4 on C3 axial; N9 on C8 equatorial; C14 on C13 equatorial; P18 on C13 axial; hydrogen bond O5-H···O2 2.10 Å,0.44
4,C1-O2-C3-B4 15°; O2-C3-B4-O5 84°; C3-B4-O5-H24 -176°; C3-B4-O6-H25 179°; C7-C8-N9-N10 -71°; O2 on C3 equatorial; B4 on C3 axial; N9 on C8 equatorial; C14 on C13 equatorial; P18 on C13 axial,1.23
5,C1-O2-C3-B4 -50°; O2-C3-B4-O5 61°; C3-B4-O5-H24 178°; C3-B4-O6-H25 178°; C7-C8-N9-N10 -71°; O2 on C3 equatorial; B4 on C3 axial; N9 on C8 equatorial; C14 on C13 equatorial; P18 on C13 axial,4.80